Computed molecules in contact (gas phase, best geometry found, against the relaxed molecules far apart, ±0.004 eV):

pair: interaction energy (eV) | closest contact
COC[P@@H]C with ethanol, CCO: -0.245 | O···H 1.87 Å
N=C(N)CN with acetamide, CC(N)=O: -0.566 | N···H 1.94 Å
SCC1CCC1 with OC=O: -0.312 | S···H 2.29 Å
CC[Si](C)(C)C with hydrogen cyanide, C#N: -0.075 | H···H 2.40 Å
Fc1ccc[nH]1 with pyrrole, c1cc[nH]c1: -0.309 | H···C 2.41 Å
nitromethane, C[N+](=O)[O-] with bromine, BrBr: -0.170 | O···Br 2.80 Å

23
COC[P@@H]C and CCO, interaction energy -0.245 eV
C -1.3493 1.9019 -0.4512
O -0.7633 0.6380 -0.7092
C 0.0007 0.6229 -1.9084
P 1.6433 1.4755 -1.6990
C 2.6302 0.0850 -1.0119
H -2.0684 2.1516 -1.2353
H -0.5922 2.6856 -0.3941
H -1.8642 1.8250 0.5022
H 0.1369 -0.4264 -2.1670
H -0.5579 1.1115 -2.7133
H 2.0054 1.3380 -3.0590
H 2.5348 -0.8244 -1.6027
H 3.6783 0.3774 -0.9716
H 2.2937 -0.1151 0.0048
C -1.4717 -2.0935 1.7949
C -0.5252 -1.0827 2.4114
O 0.4648 -0.6483 1.4968
H -2.2067 -2.4319 2.5256
H -0.9164 -2.9571 1.4325
H -2.0049 -1.6522 0.9524
H 0.0100 -1.5247 3.2502
H -1.0894 -0.2278 2.7995
H 0.0117 -0.2285 0.7524

21
N=C(N)CN and CC(N)=O, interaction energy -0.566 eV
N 2.1130 0.6021 0.0765
C 1.6044 0.5132 -1.0987
N 1.6877 1.4323 -2.1033
C 0.8909 -0.7556 -1.4994
N -0.2564 -0.4547 -2.3485
H 2.6068 1.4842 0.1969
H 1.9353 2.3734 -1.8563
H 0.9749 1.3227 -2.8094
H 0.6472 -1.2992 -0.5868
H 1.6029 -1.3536 -2.0710
H -0.5465 -1.2837 -2.8463
H -1.0237 -0.1771 -1.7458
C -2.3764 -0.4262 2.4714
C -1.2643 -0.1240 1.4952
N -0.0110 -0.1602 1.9872
O -1.5096 0.1188 0.3194
H -3.1412 0.3394 2.3733
H -2.8236 -1.3802 2.1992
H -2.0381 -0.4743 3.5038
H 0.1409 -0.3467 2.9590
H 0.7866 0.0494 1.3839

21
SCC1CCC1 and OC=O, interaction energy -0.312 eV
S 1.3227 1.3926 0.8214
C 0.4814 0.1867 -0.2501
C -1.0028 0.1152 0.0079
C -1.8762 -0.6661 -1.0029
C -2.9693 0.4068 -0.8073
C -1.8760 1.3572 -0.2705
H 1.0347 0.7866 1.9800
H 0.9641 -0.7814 -0.1255
H 0.6716 0.5444 -1.2633
H -1.1871 -0.2533 1.0195
H -1.4451 -0.6094 -2.0032
H -2.1177 -1.7017 -0.7766
H -3.6637 0.1209 -0.0190
H -3.5338 0.7224 -1.6809
H -1.4413 1.9546 -1.0734
H -2.1197 2.0097 0.5638
O 4.1496 -0.2436 0.8503
C 3.8332 -1.5230 1.0233
O 2.7168 -1.9646 1.1036
H 3.3208 0.2806 0.8194
H 4.7375 -2.1347 1.0836